## Conformers (computed, isolated molecules, atoms numbered as in the SMILES, hydrogens last, ±0.4 kJ/mol)

### C=C[C@H](N/C=C/C=O)P(C)C

| conformer | shape | relative energy (kJ/mol) |
| --- | --- | --- |
| 1 | C1-C2-C3-N4 -126°; C2-C3-N4-C5 73°; C3-N4-C5-C6 7°; C5-C6-C7-O8 180°; C2-C3-P9-C10 -162° | 0.00 |
| 2 | C1-C2-C3-N4 -141°; C2-C3-N4-C5 71°; C3-N4-C5-C6 -10°; C5-C6-C7-O8 -179°; C2-C3-P9-C10 35° | 1.01 |
| 3 | C1-C2-C3-N4 7°; C2-C3-N4-C5 76°; C3-N4-C5-C6 -165°; C5-C6-C7-O8 -180°; C2-C3-P9-C10 -57° | 4.65 |
| 4 | C1-C2-C3-N4 1°; C2-C3-N4-C5 84°; C3-N4-C5-C6 -166°; C5-C6-C7-O8 180°; C2-C3-P9-C10 78° | 5.00 |
| 5 | C1-C2-C3-N4 7°; C2-C3-N4-C5 82°; C3-N4-C5-C6 -2°; C5-C6-C7-O8 -1°; C2-C3-P9-C10 79° | 6.30 |

### C=C[C@H](N/C=C\C=O)P(C)C

| conformer | shape | relative energy (kJ/mol) |
| --- | --- | --- |
| 1 | C1-C2-C3-N4 3°; C2-C3-N4-C5 128°; C3-N4-C5-C6 172°; C5-C6-C7-O8 1°; C2-C3-P9-C10 177°; hydrogen bond N4-H···O8 1.85 Å | 0.00 |
| 2 | C1-C2-C3-N4 -138°; C2-C3-N4-C5 131°; C3-N4-C5-C6 170°; C5-C6-C7-O8 2°; C2-C3-P9-C10 171°; hydrogen bond N4-H···O8 1.84 Å | 8.08 |
| 3 | C1-C2-C3-N4 5°; C2-C3-N4-C5 97°; C3-N4-C5-C6 -172°; C5-C6-C7-O8 -1°; C2-C3-P9-C10 -61°; hydrogen bond N4-H···O8 1.89 Å | 8.29 |
| 4 | C1-C2-C3-N4 -128°; C2-C3-N4-C5 44°; C3-N4-C5-C6 177°; C5-C6-C7-O8 0°; C2-C3-P9-C10 173°; hydrogen bond N4-H···O8 1.85 Å | 9.86 |
| 5 | C1-C2-C3-N4 -135°; C2-C3-N4-C5 43°; C3-N4-C5-C6 174°; C5-C6-C7-O8 0°; C2-C3-P9-C10 41°; hydrogen bond N4-H···O8 1.91 Å | 10.61 |

### NC(=O)c1c(O)nnc2c1CS[C@H](OC(F)(F)F)C2

| conformer | shape | relative energy (kJ/mol) |
| --- | --- | --- |
| 1 | H20-N1-C2-O3 166°; N1-C2-C4-C5 29°; C4-C5-O6-H22 179°; S12-C13-O14-C15 91°; C13-O14-C15-F16 -174° | 0.00 |
| 2 | H20-N1-C2-O3 9°; N1-C2-C4-C5 35°; C4-C5-O6-H22 179°; S12-C13-O14-C15 101°; C13-O14-C15-F16 -177° | 3.35 |
| 3 | H20-N1-C2-O3 -7°; N1-C2-C4-C5 -32°; C4-C5-O6-H22 -179°; S12-C13-O14-C15 123°; C13-O14-C15-F16 59° | 3.63 |
| 4 | H20-N1-C2-O3 -161°; N1-C2-C4-C5 -41°; C4-C5-O6-H22 -179°; S12-C13-O14-C15 98°; C13-O14-C15-F16 63° | 5.87 |

### C[C@H](CCCN)Cc1ccccc1

| conformer | shape | relative energy (kJ/mol) |
| --- | --- | --- |
| 1 | C1-C2-C3-C4 63°; C2-C3-C4-C5 175°; C3-C4-C5-N6 179°; C4-C5-N6-H24 -58°; C1-C2-C7-C8 -174° | 0.00 |
| 2 | C1-C2-C3-C4 172°; C2-C3-C4-C5 -174°; C3-C4-C5-N6 -178°; C4-C5-N6-H24 179°; C1-C2-C7-C8 -61° | 1.00 |

### CC[C@](N)(C#N)Cc1ccco1

| conformer | shape | relative energy (kJ/mol) |
| --- | --- | --- |
| 1 | C1-C2-C3-N4 59°; C2-C3-N4-H18 171°; C2-C3-C7-C8 176°; C3-C7-C8-C9 -100° | 0.00 |
| 2 | C1-C2-C3-N4 178°; C2-C3-N4-H18 176°; C2-C3-C7-C8 180°; C3-C7-C8-C9 -93° | 1.71 |
| 3 | C1-C2-C3-N4 179°; C2-C3-N4-H18 -171°; C2-C3-C7-C8 -51°; C3-C7-C8-C9 -74° | 4.49 |
| 4 | C1-C2-C3-N4 62°; C2-C3-N4-H18 -175°; C2-C3-C7-C8 -52°; C3-C7-C8-C9 -78° | 6.31 |
| 5 | C1-C2-C3-N4 62°; C2-C3-N4-H18 -178°; C2-C3-C7-C8 -174°; C3-C7-C8-C9 -81° | 6.48 |

### COC(=O)CC[C@H](Br)S(C)(=O)=O

| conformer | shape | relative energy (kJ/mol) |
| --- | --- | --- |
| 1 | C1-O2-C3-O4 0°; O2-C3-C5-C6 -173°; C3-C5-C6-C7 -62°; C5-C6-C7-Br8 -60°; C6-C7-S9-C10 -178° | 0.00 |
| 2 | C1-O2-C3-O4 4°; O2-C3-C5-C6 162°; C3-C5-C6-C7 -92°; C5-C6-C7-Br8 -174°; C6-C7-S9-C10 61° | 2.11 |
| 3 | C1-O2-C3-O4 0°; O2-C3-C5-C6 -175°; C3-C5-C6-C7 -171°; C5-C6-C7-Br8 62°; C6-C7-S9-C10 -170° | 6.15 |
| 4 | C1-O2-C3-O4 0°; O2-C3-C5-C6 168°; C3-C5-C6-C7 177°; C5-C6-C7-Br8 -68°; C6-C7-S9-C10 62° | 6.93 |
| 5 | C1-O2-C3-O4 -1°; O2-C3-C5-C6 -177°; C3-C5-C6-C7 60°; C5-C6-C7-Br8 -174°; C6-C7-S9-C10 59° | 7.33 |